Geometry (computed, isolated molecules, Å, at the energy minimum):

FC(F)[C@H](Br)CCC(F)(F)F, C5H6BrF5:

17
FC(F)[C@H](Br)CCC(F)(F)F
H -1.073 0.460 -1.594
H -1.149 -1.285 0.903
Br -0.515 -2.363 -1.223
H -1.671 0.996 -0.023
C -0.194 -1.309 0.381
F 0.846 -1.462 2.460
H 0.580 0.567 0.982
F 2.025 -2.046 0.719
H 1.183 0.017 -0.578
C -0.317 2.309 -0.945
H 0.494 -3.115 1.402
C 0.293 0.086 0.045
F -1.283 3.024 -1.533
C 0.782 -2.077 1.248
F 0.741 2.320 -1.764
F 0.040 2.966 0.168
C -0.781 0.911 -0.647

Rotational constants (GHz): 1.018, 0.404, 0.323

CN(C)[C@H]1C[C@H](c2ccccc2)C(=O)O1, C12H15NO2:

30
CN(C)[C@H]1C[C@H](c2ccccc2)C(=O)O1
O -0.709 1.486 1.230
H -1.298 -1.435 -0.100
H -0.200 0.281 -1.391
C 2.569 -0.474 0.403
C -1.499 0.254 1.256
C 4.149 -1.635 -0.999
H -2.463 1.815 -0.818
H 1.251 -1.058 -2.657
N -2.826 0.447 0.780
H -3.211 2.385 1.582
H -4.625 1.345 1.323
C 0.257 0.096 -0.416
H -2.465 0.090 -1.255
H 5.123 -2.079 -1.142
C 0.268 1.445 0.296
H 4.542 -1.029 1.024
O 1.001 2.367 0.092
C -3.582 1.356 1.632
C -2.925 0.840 -0.616
C -0.665 -0.753 0.461
H -0.063 -1.341 1.152
C 1.969 -1.060 -1.847
C 3.820 -1.047 0.219
H -3.524 1.016 2.664
H -3.978 0.902 -0.884
H 2.330 -0.003 1.348
H -1.565 -0.009 2.308
C 3.221 -1.638 -2.033
C 1.630 -0.478 -0.629
H 3.470 -2.086 -2.985

Rotational constants (GHz): 1.573, 0.323, 0.306

COC(=O)[C@H](N)C(C)(C)C, C7H15NO2:

25
COC(=O)[C@H](N)C(C)(C)C
C -0.208 0.060 -0.929
N -1.372 -0.270 -1.740
H 1.551 -1.514 1.613
H 0.385 3.139 1.590
C 0.122 -1.088 0.061
C 0.606 3.346 0.546
H -0.844 -2.254 1.589
H 1.512 -2.069 -1.284
H 2.116 -0.307 0.453
O -1.429 1.716 0.337
H -2.210 -0.088 -1.200
H 0.763 -3.142 -0.099
H 1.569 3.832 0.447
H -1.415 0.343 -2.544
H -1.501 -0.621 1.438
C 0.583 -2.291 -0.757
H -1.900 -1.859 0.237
H -0.186 3.966 0.133
H -0.173 -2.568 -1.489
O 0.714 2.122 -0.189
C -0.399 1.373 -0.191
C -1.110 -1.471 0.879
H 0.653 0.177 -1.589
H 0.927 0.131 1.683
C 1.245 -0.662 1.005

Rotational constants (GHz): 2.054, 0.941, 0.835

ONc1cnccc1CCCc1cccc(B(O)O)c1, C14H17BN2O3:

37
ONc1cnccc1CCCc1cccc(B(O)O)c1
C 2.287 -0.220 -2.887
H 0.427 -3.042 -2.636
H -0.330 2.577 3.450
N -0.982 0.769 4.183
C -1.730 -1.742 -0.277
C -1.576 0.101 1.492
O -1.814 2.756 0.159
C -0.295 -2.266 -0.126
C 0.653 -1.586 -1.075
H 0.043 -2.114 0.901
O 3.840 2.202 -1.709
C 0.887 -2.104 -2.349
H 2.900 0.305 -3.610
B 2.661 1.733 -1.208
N -0.645 2.296 0.860
H -1.720 -1.086 4.670
H 1.145 2.236 -0.070
H 1.088 0.015 0.266
H 4.288 1.557 -2.255
C 2.068 0.334 -1.621
H -2.908 0.057 -0.160
C 1.257 -0.379 -0.731
H -2.266 -1.740 2.365
H -0.311 3.125 1.342
C -1.021 1.337 1.843
H -2.400 -2.346 0.337
C 1.705 -1.430 -3.248
H -1.240 0.323 -0.593
O 2.016 2.555 -0.343
C -0.756 1.616 3.181
C -1.886 -0.260 0.062
H 1.882 -1.844 -4.231
H -2.049 -1.886 -1.311
C -1.834 -0.767 2.549
H -1.566 2.660 -0.765
H -0.292 -3.341 -0.309
C -1.524 -0.404 3.853

Rotational constants (GHz): 0.477, 0.254, 0.195

NCCNC(=O)c1cccc(O)c1, C9H12N2O2:

25
NCCNC(=O)c1cccc(O)c1
C -0.021 -0.618 -1.048
O -0.899 -2.849 -3.827
H -0.885 1.624 3.744
N 0.061 1.543 3.394
C -0.328 0.793 -0.645
C 0.456 -3.216 -1.940
H 1.424 2.623 2.262
O -0.777 1.602 -1.444
H 0.673 1.582 4.196
H -1.422 -2.158 -4.241
N -0.069 1.115 0.644
H 0.102 3.627 2.859
C 1.034 -2.761 -0.764
C -0.400 2.419 1.170
H 1.678 -3.420 -0.199
H -0.132 3.171 0.431
C 0.353 2.638 2.466
H 0.082 0.394 1.330
H -1.478 2.505 1.340
C 0.801 -1.466 -0.310
H 0.630 -4.218 -2.303
C -0.358 -2.360 -2.676
C -0.595 -1.065 -2.236
H -1.215 -0.379 -2.799
H 1.285 -1.124 0.594

Rotational constants (GHz): 1.887, 0.368, 0.316

C/C(=C/C(=O)O)N(C)C, C6H11NO2:

20
C/C(=C/C(=O)O)N(C)C
H -1.637 2.553 -2.850
H 0.777 -1.154 2.532
H 0.124 -2.278 1.325
H 2.081 -1.228 -1.456
H -1.724 1.052 1.278
H 0.933 0.462 -2.263
N -0.108 -0.247 0.840
C -0.641 0.995 1.365
H -0.969 -1.368 2.355
H 2.180 -1.491 0.293
C 1.504 -1.421 -0.557
H -0.212 1.830 0.820
H 1.016 -2.388 -0.682
H -0.348 1.067 2.414
C -0.028 -1.321 1.810
C 0.484 -0.329 -0.375
O -0.783 2.118 -2.744
O -1.974 1.312 -1.029
C 0.251 0.514 -1.430
C -0.927 1.322 -1.646

Rotational constants (GHz): 2.759, 1.124, 0.861